Computed dissociation curves (isolated molecules, molecules kept rigid in the shapes that they have in contact, zero with the same shapes far apart, machine-learned potential, ±0.004 eV)

C[S@@](=O)[C@@H]1CO1 and CNC, S···N:

| distance (Å) | interaction energy (eV) |
| --- | --- |
| 2.89 | -0.138 |
| 3.09 | -0.249 |
| 3.29 | -0.275 |
| 3.49 | -0.260 |
| 3.69 | -0.230 |
| 3.99 | -0.179 |
| 4.29 | -0.135 |
| 4.79 | -0.084 |
| 5.29 | -0.052 |
| 6.29 | -0.023 |
| 7.29 | -0.011 |
| 9.29 | -0.004 |

N[C@@H]1CO1 and CCl, H···Cl:

| distance (Å) | interaction energy (eV) |
| --- | --- |
| 2.22 | -0.109 |
| 2.42 | -0.200 |
| 2.62 | -0.221 |
| 2.82 | -0.209 |
| 3.02 | -0.184 |
| 3.32 | -0.143 |
| 3.62 | -0.108 |
| 4.12 | -0.067 |
| 4.62 | -0.042 |
| 5.62 | -0.019 |
| 6.62 | -0.010 |
| 8.62 | -0.004 |

C/N=N/CS and Oc1ccccc1, S···H:

| distance (Å) | interaction energy (eV) |
| --- | --- |
| 2.16 | -0.217 |
| 2.36 | -0.293 |
| 2.56 | -0.312 |
| 2.76 | -0.301 |
| 2.96 | -0.277 |
| 3.26 | -0.232 |
| 3.56 | -0.189 |
| 4.06 | -0.129 |
| 4.56 | -0.086 |
| 5.56 | -0.037 |
| 6.56 | -0.016 |
| 8.56 | -0.004 |